## Computed electron affinities of radicals (isolated molecules, 298.15 K, machine-learned potential, ±0.02 eV)

| radical | anion | electron affinity (eV) |
| --- | --- | --- |
| [NH]C(=O)c1cc(C(F)(F)F)[nH]n1 | [NH-]C(=O)c1cc(C(F)(F)F)[nH]n1 | 3.189 |
| NC(=O)C1=N[N]C(C(F)(F)F)=C1 | NC(=O)c1cc(C(F)(F)F)[n-]n1 | 4.215 |